## Bond dissociation enthalpies (calculated, isolated molecules, 298.15 K, ±0.5 kcal/mol)

### NC(=O)c1cccc(S)c1

bond	radicals formed	bond dissociation enthalpy (kcal/mol)
S-H	NC(=O)c1cccc([S])c1 + [H]	80.4
C-S	NC(=O)c1c[c]ccc1 + [SH]	87.6
C-N	[NH2] + O=[C]c1cccc(S)c1	98.0
C-C	N[C]=O + Sc1c[c]ccc1	100.1
N-H	[NH]C(=O)c1cccc(S)c1 + [H]	110.3
C-H	NC(=O)c1[c]c(S)ccc1 + [H]	111.2
C-H	NC(=O)c1[c]ccc(S)c1 + [H]	111.3
C-H	NC(=O)c1c[c]cc(S)c1 + [H]	112.6
C-H	NC(=O)c1cc[c]c(S)c1 + [H]	113.0

### O=[N+]([O-])c1cccc(Br)n1

bond	radicals formed	bond dissociation enthalpy (kcal/mol)
C-N	O=[N+][O-] + Brc1ccc[c]n1	65.7
C-Br	O=[N+]([O-])c1ccc[c]n1 + [Br]	77.6
C-H	O=[N+]([O-])c1c[c]cc(Br)n1 + [H]	113.5
C-H	O=[N+]([O-])c1cc[c]c(Br)n1 + [H]	115.4
C-H	O=[N+]([O-])c1[c]ccc(Br)n1 + [H]	116.2

### NCCC(=O)OCC(F)(F)F

bond	radicals formed	bond dissociation enthalpy (kcal/mol)
C-C	[CH2]N + [CH2]C(=O)OCC(F)(F)F	80.6
C-N	[NH2] + [CH2]CC(=O)OCC(F)(F)F	87.0
C-O	NCCC([O])=O + [CH2]C(F)(F)F	88.5
C-H	N[CH]CC(=O)OCC(F)(F)F + [H]	92.2
C-H	NC[CH]C(=O)OCC(F)(F)F + [H]	95.5
C-C	[CH2]OC(=O)CCN + F[C](F)F	96.4
C-C	[CH2]CN + O=[C]OCC(F)(F)F	97.1
C-H	NCCC(=O)O[CH]C(F)(F)F + [H]	99.8
C-O	NCC[C]=O + [O]CC(F)(F)F	100.5
N-H	[NH]CCC(=O)OCC(F)(F)F + [H]	101.0
C-F	NCCC(=O)OC[C](F)F + [F]	127.4

### CC(=O)OC(N)C(=O)OCC=O

bond	radicals formed	bond dissociation enthalpy (kcal/mol)
C-O	CC([O])=O + N[CH]C(=O)OCC=O	71.7
C-O	CC(=O)OC(N)C([O])=O + [CH2]C=O	81.4
C-C	[CH2]OC(=O)C(N)OC(C)=O + [CH]=O	81.9
C-N	CC(=O)O[CH]C(=O)OCC=O + [NH2]	84.3
C-H	CC(=O)O[C](N)C(=O)OCC=O + [H]	86.2
C-H	CC(=O)OC(N)C(=O)OC[C]=O + [H]	89.8
C-C	CC(=O)O[CH]N + O=[C]OCC=O	89.8
C-H	CC(=O)OC(N)C(=O)O[CH]C=O + [H]	90.4
C-C	[CH3] + NC(O[C]=O)C(=O)OCC=O	94.7
C-H	[CH2]C(=O)OC(N)C(=O)OCC=O + [H]	98.7
C-O	CC(=O)OC(N)[C]=O + [O]CC=O	101.2
C-O	C[C]=O + NC([O])C(=O)OCC=O	101.8
N-H	CC(=O)OC([NH])C(=O)OCC=O + [H]	104.8

### CC(=O)Oc1cscc1Br

bond	radicals formed	bond dissociation enthalpy (kcal/mol)
C-O	C[C]=O + [O]c1cscc1Br	72.6
C-Br	CC(=O)Oc1[c]csc1 + [Br]	83.9
C-C	[CH3] + O=[C]Oc1cscc1Br	95.1
C-H	[CH2]C(=O)Oc1cscc1Br + [H]	98.2
C-O	CC([O])=O + Brc1[c]csc1	101.7
C-H	CC(=O)Oc1[c]scc1Br + [H]	117.8
C-H	CC(=O)Oc1cs[c]c1Br + [H]	119.3

### CC(=O)Nc1c[nH]c(O)n1

bond	radicals formed	bond dissociation enthalpy (kcal/mol)
O-H	CC(=O)Nc1c[nH]c([O])n1 + [H]	73.5
C-N	C[C]=O + [NH]c1c[nH]c(O)n1	79.9
N-H	CC(=O)NC1=C[N]C(O)=N1 + [H]	81.5
C-C	[CH3] + O=[C]Nc1c[nH]c(O)n1	89.2
N-H	CC(=O)[N]c1c[nH]c(O)n1 + [H]	93.0
C-H	[CH2]C(=O)Nc1c[nH]c(O)n1 + [H]	97.6
C-H	CC(=O)Nc1[c][nH]c(O)n1 + [H]	116.8
C-N	CC([NH])=O + Oc1n[c]c[nH]1	118.4
C-O	CC(=O)Nc1c[nH][c]n1 + [OH]	119.5

### O=C(O)CC(=O)c1cccc(O)c1

bond	radicals formed	bond dissociation enthalpy (kcal/mol)
C-C	[CH2]C(=O)O + O=[C]c1cccc(O)c1	78.9
C-C	O=[C]O + [CH2]C(=O)c1cccc(O)c1	85.4
O-H	[O]c1cccc(C(=O)CC(=O)O)c1 + [H]	89.8
C-H	O=C(O)[CH]C(=O)c1cccc(O)c1 + [H]	91.3
C-C	O=[C]CC(=O)O + Oc1c[c]ccc1	99.8
C-O	O=[C]CC(=O)c1cccc(O)c1 + [OH]	109.6
O-H	[O]C(=O)CC(=O)c1cccc(O)c1 + [H]	110.7
C-O	O=C(O)CC(=O)c1c[c]ccc1 + [OH]	112.3
C-H	O=C(O)CC(=O)c1[c]ccc(O)c1 + [H]	113.2
C-H	O=C(O)CC(=O)c1c[c]cc(O)c1 + [H]	113.4
C-H	O=C(O)CC(=O)c1[c]c(O)ccc1 + [H]	113.5
C-H	O=C(O)CC(=O)c1cc[c]c(O)c1 + [H]	114.2